# Binding of pairs of molecules, computed (gas phase, best geometry found, against the relaxed molecules far apart, ±0.1 kcal/mol)

pair	interaction energy (kcal/mol)
CC#CN1CC1 with acetaldehyde, CC=O	-5.9
C=C=CCC#N with chloroform, ClC(Cl)Cl	-6.0
ethanol, CCO with dimethylamine, CNC	-8.0
O=C(O)CCBr with methyl formate, COC=O	-10.2